# Calculated bond dissociation enthalpy by substituent (gas phase, 298.15 K, ±2 kJ/mol)

{"substituent": "methoxy", "molecule": "COCNCNC(C)=O", "product": "[CH2]OC + CC(=O)NC[NH]", "bond_dissociation_enthalpy_kj_per_mol": 361.1}
{"substituent": "methylthio", "molecule": "CSCNCNC(C)=O", "product": "[CH2]SC + CC(=O)NC[NH]", "bond_dissociation_enthalpy_kj_per_mol": 328.4}
{"substituent": "ethyl", "molecule": "CCCNCNC(C)=O", "product": "[CH2]CC + CC(=O)NC[NH]", "bond_dissociation_enthalpy_kj_per_mol": 347.0}
{"substituent": "nitro", "molecule": "CC(=O)NCNC[N+](=O)[O-]", "product": "CC(=O)NC[NH] + [CH2][N+](=O)[O-]", "bond_dissociation_enthalpy_kj_per_mol": 375.0}
{"substituent": "isopropyl", "molecule": "CC(=O)NCNCC(C)C", "product": "CC(=O)NC[NH] + [CH2]C(C)C", "bond_dissociation_enthalpy_kj_per_mol": 352.0}
{"substituent": "amino", "molecule": "CC(=O)NCNCN", "product": "CC(=O)NC[NH] + [CH2]N", "bond_dissociation_enthalpy_kj_per_mol": 335.1}
{"substituent": "bromo", "molecule": "CC(=O)NCNCBr", "product": "CC(=O)NC[NH] + [CH2]Br", "bond_dissociation_enthalpy_kj_per_mol": 377.0}
{"substituent": "H", "molecule": "CNCNC(C)=O", "product": "[CH3] + CC(=O)NC[NH]", "bond_dissociation_enthalpy_kj_per_mol": 343.5}